Tautomers, calculated (isolated molecules, 298.15 K, ±2 kJ/mol)

tautomer A: tautomer B | ΔH (A to B) (kJ/mol) | ΔG (A to B) (kJ/mol)
O=C(O)c1ccc2[nH]c(Cl)nc2c1: O=C(O)c1ccc2nc(Cl)[nH]c2c1 | -0.3 | -0.3
OC(O)=c1ccc2c(c1)N=C(Cl)N=2: O=C(O)c1ccc2nc(Cl)[nH]c2c1 | -163.1 | -162.6
O=C(O)C1C=CC2=NC(Cl)=NC2=C1: O=C(O)c1ccc2nc(Cl)[nH]c2c1 | -149.5 | -148.0
O=C(O)C1C=CC2=NC(O)=NC2=C1: O=C(O)c1ccc2nc(O)[nH]c2c1 | -143.5 | -142.3
O=C(O)c1ccc2[nH]c(=O)[nH]c2c1: O=C(O)c1ccc2nc(O)[nH]c2c1 | 46.2 | 46.9
OC1=Nc2cc(=C(O)O)ccc2=N1: O=C(O)c1ccc2nc(O)[nH]c2c1 | -163.0 | -162.9
O=C1N=c2ccc(=C(O)O)cc2N1: O=C(O)c1ccc2nc(O)[nH]c2c1 | -131.6 | -129.6
OC(O)=c1ccc2c(c1)N=C(S)N=2: O=C(O)c1ccc2nc(S)[nH]c2c1 | -160.3 | -160.8
O=C(O)c1ccc2[nH]c(S)nc2c1: O=C(O)c1ccc2nc(S)[nH]c2c1 | -0.9 | -0.7
O=C(O)C1C=CC2=NC(=S)NC2=C1: O=C(O)c1ccc2nc(S)[nH]c2c1 | -121.1 | -121.9
OC(O)=c1ccc2c(c1)NC(=S)N=2: O=C(O)c1ccc2nc(S)[nH]c2c1 | -147.5 | -148.6
OC(O)=C1N=c2ccc(Br)cc2=N1: O=C(O)c1nc2ccc(Br)cc2[nH]1 | -111.6 | -112.3
O=C(O)C1N=c2ccc(Br)cc2=N1: O=C(O)c1nc2ccc(Br)cc2[nH]1 | -155.1 | -153.0
O=C(O)c1nc2cc(Br)ccc2[nH]1: O=C(O)c1nc2ccc(Br)cc2[nH]1 | -0.5 | -0.4
O=C(O)c1nc2cc(C3CC3)ccc2[nH]1: O=C(O)c1nc2ccc(C3CC3)cc2[nH]1 | -1.5 | -1.4
O=C(O)C1N=c2ccc(C3CC3)cc2=N1: O=C(O)c1nc2ccc(C3CC3)cc2[nH]1 | -150.2 | -148.2
OC(O)=C1N=c2ccc(C3CC3)cc2=N1: O=C(O)c1nc2ccc(C3CC3)cc2[nH]1 | -117.3 | -116.7
OCc1ccc2c(c1)=NC(=C(O)O)N=2: O=C(O)c1nc2ccc(CO)cc2[nH]1 | -112.9 | -113.8
O=C(O)c1nc2cc(CO)ccc2[nH]1: O=C(O)c1nc2ccc(CO)cc2[nH]1 | 0.0 | -0.1
O=C(O)C1N=c2ccc(CO)cc2=N1: O=C(O)c1nc2ccc(CO)cc2[nH]1 | -151.4 | -149.7
O=C(O)c1nc2cc(F)ccc2[nH]1: O=C(O)c1nc2ccc(F)cc2[nH]1 | -1.1 | -1.0
O=C(O)C1N=c2ccc(F)cc2=N1: O=C(O)c1nc2ccc(F)cc2[nH]1 | -151.6 | -148.9
OC(O)=C1N=c2ccc(F)cc2=N1: O=C(O)c1nc2ccc(F)cc2[nH]1 | -111.4 | -112.1
O=C1C=Cc2nc(C(=O)O)[nH]c2C1: O=C(O)c1nc2ccc(O)cc2[nH]1 | -51.3 | -48.9
O=C1C=c2nc(C(=O)O)[nH]c2=CC1: O=C(O)c1nc2ccc(O)cc2[nH]1 | -103.8 | -100.1
OC(O)=C1N=c2ccc(O)cc2=N1: O=C(O)c1nc2ccc(O)cc2[nH]1 | -111.3 | -112.2
O=C1C=CC2=NC(=C(O)O)N=C2C1: O=C(O)c1nc2ccc(O)cc2[nH]1 | -131.8 | -130.2